Isomers (calculated, gas phase, 298.15 K)

C12H13ClOS (±0.7 kcal/mol):

| isomer | enthalpy above the lowest of these (kcal/mol) |
| --- | --- |
| C=C[C@@H](OC/C=C/S)c1ccc(Cl)cc1 | 12.6 |
| C=C[C@@H](Cl)S/C=C/c1ccc(OC)cc1 | 12.2 |
| C=CO[C@@H](/C=C/c1ccc(Cl)cc1)SC | 8.4 |
| C[S@@](=O)C1=CCC[C@@H]1c1ccc(Cl)cc1 | 0.0 |

C7H8N2O2S (±0.2 kcal/mol):

| isomer | enthalpy above the lowest of these (kcal/mol) |
| --- | --- |
| NC(=O)C/C(=N/O)c1cccs1 | 3.0 |
| NC(=O)C/C(=N\O)c1cccs1 | 0.0 |

C7H7NO3 (±0.5 kcal/mol):

| isomer | enthalpy above the lowest of these (kcal/mol) |
| --- | --- |
| COc1cccc([N+](=O)[O-])c1 | 89.2 |
| COC(=O)c1ccc(C=O)[nH]1 | 17.2 |
| CC(=O)c1ccc(C(=O)O)[nH]1 | 0.0 |